Electron affinities of radicals, calculated (gas phase, 298.15 K, machine-learned potential, ±2 kJ/mol)

radical: anion, electron affinity (kJ/mol)
CN1CCC([NH])CC1=O: CN1CCC([NH-])CC1=O, 125.4
CN1CCC(N)[CH]C1=O: CN1CCC(N)[CH-]C1=O, 158.4
CSc1nc(C[O])co1: CSc1nc(C[O-])co1, 214.0
CC(=O)C=C([O])c1ccccc1: CC(=O)C=C([O-])c1ccccc1, 286.4